Tautomers, calculated (isolated molecules, 298.15 K, machine-learned potential, ±3 kJ/mol):

tautomer A	tautomer B	ΔH (A to B) (kJ/mol)	ΔG (A to B) (kJ/mol)	B at equilibrium (%)
CS(=O)(=O)c1nc2cc(CN)ccc2[nH]1	CS(=O)(=O)c1nc2ccc(CN)cc2[nH]1	-1	-1	64
CS(=O)(=O)c1nc2cc(N)ccc2[nH]1	CS(=O)(=O)c1nc2ccc(N)cc2[nH]1	-3	-3	75